# Geometry (computed, isolated molecules, Å, at the energy minimum)

## CC(=O)N[C@@]1(C)CC[C@@H]2CC[C@H](C=O)[C@@]23CCSC[C@@H]31, C16H25NO2S

45
CC(=O)N[C@@]1(C)CC[C@@H]2CC[C@H](C=O)[C@@]23CCSC[C@@H]31
C 3.760 1.020 2.960
C 2.591 1.550 2.161
O 2.425 2.748 2.001
N 1.768 0.596 1.648
C 0.517 0.837 0.897
C -0.412 1.655 1.794
C 0.842 1.624 -0.379
C 1.364 0.717 -1.479
C 0.258 -0.200 -1.997
C -0.734 0.530 -2.913
C -2.078 -0.141 -2.661
C -2.077 -0.419 -1.148
C -2.603 0.796 -0.440
O -3.438 0.751 0.434
C -0.600 -0.857 -0.861
C -0.560 -2.389 -1.090
C -1.335 -3.239 -0.093
S -0.753 -3.042 1.602
C -0.792 -1.238 1.669
C 0.019 -0.603 0.539
H 3.644 1.345 3.992
H 3.850 -0.064 2.935
H 4.672 1.468 2.572
H 1.995 -0.356 1.872
H 0.063 2.613 1.994
H -0.583 1.158 2.747
H -1.377 1.839 1.333
H 1.550 2.410 -0.125
H -0.068 2.127 -0.714
H 2.203 0.131 -1.095
H 1.755 1.309 -2.309
H 0.719 -1.010 -2.568
H -0.789 1.586 -2.636
H -0.429 0.492 -3.958
H -2.146 -1.084 -3.204
H -2.929 0.468 -2.970
H -2.768 -1.216 -0.879
H -2.228 1.775 -0.792
H 0.487 -2.702 -1.076
H -0.939 -2.598 -2.094
H -2.404 -3.028 -0.126
H -1.208 -4.295 -0.329
H -0.356 -0.991 2.637
H -1.823 -0.884 1.674
H 0.943 -1.189 0.474

Rotational constants (GHz): 0.432, 0.266, 0.222

## COC(=O)c1cccc(C(=O)O)n1, C8H7NO4

20
COC(=O)c1cccc(C(=O)O)n1
C -2.419 -0.397 2.719
O -1.324 -0.297 1.799
C -1.673 0.114 0.583
O -2.798 0.393 0.251
C -0.510 0.196 -0.358
C -0.745 0.612 -1.665
C 0.329 0.685 -2.543
C 1.593 0.342 -2.088
C 1.720 -0.061 -0.764
C 3.062 -0.448 -0.206
O 4.068 -0.432 -0.860
O 3.027 -0.808 1.077
N 0.701 -0.136 0.089
H -3.161 -1.096 2.344
H -2.881 0.577 2.859
H -1.985 -0.753 3.645
H -1.751 0.865 -1.961
H 0.179 1.004 -3.564
H 2.471 0.376 -2.715
H 2.098 -0.734 1.358

Rotational constants (GHz): 1.439, 0.524, 0.385

## CS[C@@H]1CC[C@@H](CN)C1, C7H15NS

24
CS[C@@H]1CC[C@@H](CN)C1
C -2.080 2.153 -2.117
S -0.919 2.086 -0.744
C 0.017 0.594 -1.182
C -0.809 -0.687 -1.076
C -0.908 -0.949 0.432
C 0.359 -0.314 1.054
C 1.230 -1.339 1.759
N 2.449 -0.714 2.267
C 1.088 0.377 -0.114
H -2.775 1.317 -2.099
H -2.642 3.077 -2.010
H -1.548 2.172 -3.067
H 0.439 0.746 -2.175
H -1.780 -0.626 -1.566
H -0.248 -1.488 -1.564
H -0.972 -2.016 0.651
H -1.803 -0.480 0.835
H 0.061 0.440 1.786
H 0.636 -1.836 2.536
H 1.522 -2.107 1.038
H 3.028 -1.395 2.739
H 2.212 -0.010 2.954
H 1.592 1.296 0.178
H 1.851 -0.296 -0.514

Rotational constants (GHz): 3.110, 0.729, 0.665

## Cc1nc(OCC(F)(F)F)oc1S(C)(=O)=O, C7H8F3NO4S

24
Cc1nc(OCC(F)(F)F)oc1S(C)(=O)=O
C -1.088 0.685 2.638
C -0.416 0.284 1.379
N -0.244 1.199 0.336
C 0.374 0.517 -0.569
O 0.768 0.908 -1.766
C 0.456 2.265 -2.049
C 0.902 2.521 -3.468
F 0.635 3.791 -3.781
F 0.262 1.739 -4.335
F 2.207 2.322 -3.623
O 0.655 -0.752 -0.281
C 0.133 -0.897 0.998
S 0.349 -2.444 1.766
C -0.634 -3.524 0.780
O 1.713 -2.838 1.616
O -0.247 -2.329 3.061
H -2.072 1.093 2.412
H -1.181 -0.159 3.312
H -0.508 1.470 3.122
H 0.989 2.933 -1.377
H -0.614 2.442 -1.970
H -0.268 -3.492 -0.243
H -1.674 -3.217 0.845
H -0.498 -4.519 1.199

Rotational constants (GHz): 1.183, 0.192, 0.177

## CS(=O)(=O)OCOc1ccccc1, C8H10O4S

23
CS(=O)(=O)OCOc1ccccc1
C 0.881 1.913 -1.666
S 1.441 2.697 -0.196
O 2.838 2.917 -0.295
O 0.545 3.752 0.141
O 1.284 1.535 0.887
C 0.014 1.373 1.527
O -0.926 0.780 0.695
C -0.792 -0.565 0.427
C -1.882 -1.151 -0.212
C -1.845 -2.500 -0.531
C -0.728 -3.268 -0.213
C 0.353 -2.671 0.418
C 0.336 -1.314 0.739
H 1.022 2.631 -2.469
H 1.486 1.027 -1.832
H -0.168 1.661 -1.546
H -0.380 2.347 1.794
H 0.228 0.758 2.398
H -2.743 -0.540 -0.440
H -2.694 -2.953 -1.023
H -0.701 -4.319 -0.460
H 1.230 -3.254 0.660
H 1.200 -0.860 1.199

Rotational constants (GHz): 1.772, 0.382, 0.370

## C#CCC(=O)CC(=O)CC=C, C9H10O2

21
C#CCC(=O)CC(=O)CC=C
C 1.581 1.712 -1.317
C 0.880 0.942 -1.923
C 0.001 0.012 -2.623
C -1.307 -0.275 -1.895
O -2.312 -0.515 -2.519
C -1.292 -0.270 -0.384
C -0.313 -1.270 0.200
O 0.235 -2.106 -0.481
C -0.055 -1.155 1.690
C 0.870 -0.005 1.970
C 0.535 1.059 2.697
H 2.207 2.393 -0.796
H 0.504 -0.951 -2.730
H -0.250 0.376 -3.618
H -1.029 0.723 -0.015
H -2.294 -0.511 -0.027
H 0.391 -2.095 2.012
H -0.998 -1.001 2.216
H 1.858 -0.070 1.528
H -0.445 1.146 3.147
H 1.235 1.863 2.869

Rotational constants (GHz): 1.484, 0.812, 0.652